# Enthalpies of isomers, computed (isolated molecules, 298.15 K)

## C12H10ClN (±0.01 eV)

{"isomer": "N#Cc1ccc(/C(=C\\Cl)C2CC2)cc1", "enthalpy_above_the_lowest_of_these_ev": 0.046}
{"isomer": "N#Cc1ccc(/C(=C/Cl)C2CC2)cc1", "enthalpy_above_the_lowest_of_these_ev": 0.000}

## C7H10ClN3 (±0.02 eV)

{"isomer": "CN(C)c1nccc(CCl)n1", "enthalpy_above_the_lowest_of_these_ev": 0.000}
{"isomer": "CN(C)c1ccnc(CCl)n1", "enthalpy_above_the_lowest_of_these_ev": 0.079}
{"isomer": "CNc1ccc(NN)c(Cl)c1", "enthalpy_above_the_lowest_of_these_ev": 1.055}

## C16H18N4O2S2 (±0.04 eV)

{"isomer": "O=[N+]([O-])[C@H]1CCCCC[C@H](C#Cc2nnc(Nc3ccsc3)s2)C1", "enthalpy_above_the_lowest_of_these_ev": 5.155}
{"isomer": "Nc1ccccc1/C=N/[C@H]1CC[C@](S)(C(=O)Nc2cncs2)CO1", "enthalpy_above_the_lowest_of_these_ev": 0.000}
{"isomer": "CNCNc1c([C@H](O)c2cccc(S)c2/C=N\\O)sc(C#N)c1C", "enthalpy_above_the_lowest_of_these_ev": 2.326}
{"isomer": "CN(c1ncc[nH]1)[C@]1(S(N)(=O)=O)CC[C@H](C#Cc2ccccc2)S1", "enthalpy_above_the_lowest_of_these_ev": 1.690}
{"isomer": "C=C(c1cc(SCC)c(OCC)cc1C#N)[C@H](OC)c1nnns1", "enthalpy_above_the_lowest_of_these_ev": 2.758}

## C10H11NO (±0.01 eV)

{"isomer": "Cc1ccc(/C=C/C=N\\O)cc1", "enthalpy_above_the_lowest_of_these_ev": 0.022}
{"isomer": "Cc1ccc(/C=C\\C=N/O)cc1", "enthalpy_above_the_lowest_of_these_ev": 0.144}
{"isomer": "Cc1ccc(/C=C\\C=N\\O)cc1", "enthalpy_above_the_lowest_of_these_ev": 0.115}
{"isomer": "Cc1ccc(/C=C/C=N/O)cc1", "enthalpy_above_the_lowest_of_these_ev": 0.000}

## C6H7F2NO2 (±0.009 eV)

{"isomer": "NC(=O)/C=C\\C(=O)CC(F)F", "enthalpy_above_the_lowest_of_these_ev": 0.118}
{"isomer": "NC(=O)/C=C/C(=O)CC(F)F", "enthalpy_above_the_lowest_of_these_ev": 0.000}

## C11H17N5O4 (±0.04 eV)

{"isomer": "COC(=O)[C@]1(Cc2cnn[nH]2)CN[C@@H](N)C[C@H]1C(=O)O", "enthalpy_above_the_lowest_of_these_ev": 0.000}
{"isomer": "CCOc1nnc([N+](=O)[O-])c(O[C@H]2CCCNCC2)n1", "enthalpy_above_the_lowest_of_these_ev": 4.457}